**Bonds broken and formed (computed, isolated molecules, 298.15 K, bond dissociation enthalpies in kJ/mol, from a machine-learned potential, ±2 kJ/mol)**

COC(=O)N1CCC(N)CC1=O + chlorine, ClCl → COC(=O)Cl + NC1CCN(Cl)C(=O)C1; broken C-N in COC(=O)N1CCC(N)CC1=O 406, Cl-Cl in chlorine, ClCl 242; formed C-Cl in COC(=O)Cl 360, N-Cl in NC1CCN(Cl)C(=O)C1 264; ΔH 648 - 624 = 24 kJ/mol

COC1CCN(Br)C(=O)C1 + chlorine, ClCl → COC1CCN(Br)C(=O)C1Cl + hydrogen chloride, Cl; broken C-H in COC1CCN(Br)C(=O)C1 402, Cl-Cl in chlorine, ClCl 242; formed C-Cl in COC1CCN(Br)C(=O)C1Cl 322, H-Cl in hydrogen chloride, Cl 431; ΔH 644 - 753 = -109 kJ/mol